Distorted molecules: computed positions (Å), displacements from the relaxed shape (Å), forces (eV/Å, ±0.009) and work on the way back, half of force times distance (eV); atoms in the order of the SMILES, hydrogens last

C/N=C(\Cc1ccccc1)c1ccco1

Positions:
C1 -2.561 -0.988 -0.793
N2 -1.974 0.259 -1.073
C3 -0.717 0.348 -1.175
C4 0.288 -0.748 -0.960
C5 0.592 -1.119 0.412
C6 1.004 -0.207 1.331
C7 1.283 -0.544 2.666
C8 1.037 -1.947 3.131
C9 0.540 -2.843 2.163
C10 0.364 -2.459 0.890
C11 -0.237 1.761 -1.325
C12 -0.813 2.931 -1.424
C13 0.173 3.813 -1.690
C14 1.358 3.212 -1.690
O15 1.203 1.850 -1.440
H16 -2.272 -1.507 0.237
H17 -2.188 -1.858 -1.456
H18 -3.573 -0.965 -0.918
H19 -0.102 -1.633 -1.521
H20 1.250 -0.418 -1.543
H21 1.239 0.786 1.069
H22 1.644 0.101 3.344
H23 1.280 -2.099 4.087
H24 0.384 -3.862 2.549
H25 -0.129 -3.211 0.165
H26 -1.879 3.041 -1.438
H27 0.118 4.990 -1.757
H28 2.448 3.445 -1.652

Displacements:
C1 -0.038 0.108 0.008
N2 -0.002 0.033 -0.039
C3 -0.013 -0.005 -0.050
C4 -0.023 0.018 0.056
C5 0.021 0.041 -0.009
C6 -0.053 0.016 -0.004
C7 -0.018 0.041 0.012
C8 -0.027 -0.059 0.051
C9 -0.042 -0.016 -0.013
C10 0.028 0.003 0.033
C11 -0.036 0.050 0.012
C12 0.016 0.019 0.053
C13 -0.025 -0.072 -0.039
C14 -0.016 0.004 -0.087
O15 0.049 -0.032 -0.027
H16 -0.002 -0.055 0.037
H17 -0.031 -0.024 0.065
H18 0.032 0.080 -0.033
H19 -0.048 0.000 0.045
H20 0.007 0.033 -0.061
H21 -0.010 -0.005 0.059
H22 -0.035 -0.050 -0.006
H23 0.027 0.069 -0.019
H24 -0.009 -0.020 0.051
H25 -0.086 -0.015 0.009
H26 0.014 -0.016 0.016
H27 0.037 0.045 0.037
H28 0.046 -0.061 0.033

Forces:
C1 3.103 -4.038 1.118
N2 -0.452 0.267 -0.064
C3 0.597 1.914 0.980
C4 1.268 -0.066 -3.738
C5 -0.790 -2.440 1.510
C6 1.122 0.298 2.107
C7 -2.086 -5.795 -1.654
C8 -0.272 4.529 -5.446
C9 1.098 -0.682 3.656
C10 -1.602 0.162 -3.816
C11 3.211 -4.851 0.209
C12 -3.114 -0.440 -0.191
C13 1.764 6.976 -0.530
C14 3.021 -2.178 0.782
O15 -2.822 1.512 -0.294
H16 -0.680 1.646 -1.545
H17 -0.398 1.343 0.361
H18 -2.656 0.178 -0.001
H19 0.365 0.513 0.450
H20 -1.601 -0.691 1.171
H21 -0.017 1.061 -0.608
H22 1.179 2.409 2.066
H23 0.583 -1.273 3.414
H24 -0.198 0.387 -0.758
H25 1.065 1.278 1.066
H26 -0.105 0.237 0.153
H27 -0.156 -2.711 -0.012
H28 -1.428 0.454 -0.391

Work:
C1 0.273
N2 -0.006
C3 0.033
C4 0.120
C5 0.065
C6 0.032
C7 0.110
C8 0.269
C9 0.041
C10 0.085
C11 0.178
C12 0.034
C13 0.263
C14 0.063
O15 0.089
H16 0.073
H17 -0.002
H18 0.035
H19 -0.001
H20 0.053
H21 0.021
H22 0.087
H23 0.068
H24 0.022
H25 0.051
H26 0.001
H27 0.064
H28 0.053

Sum of the work: 2.174 eV. Energy above the relaxed shape: 2.210 eV

C#CCC/C(=N/CC(F)F)OC

Positions:
C1 -1.871 3.333 -2.333
C2 -0.868 2.582 -1.785
C3 -0.142 1.612 -1.115
C4 -1.003 0.563 -0.515
C5 -0.116 -0.576 0.176
N6 1.118 -0.363 0.331
C7 1.775 -1.387 0.858
C8 3.161 -0.762 1.158
F9 3.277 0.062 2.072
F10 3.982 -1.963 1.540
O11 -0.822 -1.778 0.654
C12 -2.125 -1.510 0.981
H13 -2.575 4.207 -2.919
H14 0.468 1.288 -1.877
H15 0.156 2.088 -0.546
H16 -1.968 0.739 -0.088
H17 -1.672 -0.105 -1.268
H18 1.497 -1.596 1.913
H19 1.845 -2.194 0.279
H20 3.620 -0.438 0.260
H21 -2.645 -0.983 1.616
H22 -2.735 -1.565 -0.106
H23 -2.539 -2.655 1.311

Displacements:
C1 0.008 -0.103 0.027
C2 0.271 -0.079 0.020
C3 0.126 -0.092 0.011
C4 0.066 0.029 0.048
C5 0.077 -0.111 0.041
N6 0.055 -0.047 0.153
C7 -0.059 -0.064 -0.018
C8 -0.067 0.036 0.076
F9 0.059 -0.159 0.092
F10 -0.027 -0.181 -0.067
O11 -0.049 -0.223 -0.049
C12 0.068 0.125 0.202
H13 -0.059 0.081 -0.067
H14 -0.020 -0.044 -0.061
H15 -0.116 -0.110 -0.227
H16 -0.144 -0.170 -0.218
H17 -0.058 -0.143 0.100
H18 0.083 -0.015 0.062
H19 -0.055 0.047 -0.010
H20 -0.074 -0.003 0.092
H21 -0.047 -0.145 0.215
H22 -0.084 0.038 0.101
H23 -0.135 -0.063 0.069

Forces:
C1 4.406 -2.183 1.758
C2 -10.256 7.768 -6.124
C3 -9.956 -12.918 -14.534
C4 -1.056 -5.733 -1.330
C5 -2.847 1.800 0.098
N6 -4.526 2.268 -2.477
C7 4.479 1.602 6.591
C8 1.187 -7.011 -3.484
F9 -0.347 3.032 3.592
F10 -0.938 1.824 -0.338
O11 3.230 3.461 0.102
C12 -3.077 -9.351 -6.911
H13 2.655 -3.080 2.087
H14 2.220 -1.414 -0.781
H15 10.779 12.861 17.525
H16 0.189 1.459 1.658
H17 2.201 1.233 0.183
H18 -0.656 -0.627 -0.631
H19 0.519 -3.357 -2.051
H20 0.562 0.539 -0.852
H21 -0.976 4.189 3.758
H22 1.077 0.864 2.699
H23 1.128 2.776 -0.540

Work:
C1 -0.154
C2 1.758
C3 0.113
C4 0.150
C5 0.208
N6 0.367
C7 0.243
C8 0.298
F9 0.086
F10 0.141
O11 0.468
C12 1.387
H13 0.273
H14 -0.033
H15 3.322
H16 0.318
H17 0.143
H18 0.042
H19 0.083
H20 0.061
H21 -0.123
H22 -0.107
H23 0.182

Sum of the work: 9.225 eV. Energy above the relaxed shape: 8.936 eV

C=CCC(=C=O)C[N+](=O)[O-]

Positions:
C1 1.461 -1.590 0.955
C2 1.037 -0.638 1.332
C3 -0.368 -0.250 1.267
C4 -0.401 0.831 0.202
C5 -1.169 2.147 0.369
O6 -1.575 3.047 0.731
C7 0.028 0.812 -1.310
N8 -0.973 0.037 -2.048
O9 -0.851 -1.166 -1.981
O10 -1.883 0.499 -2.488
H11 1.048 -2.415 0.278
H12 2.600 -1.989 1.116
H13 1.509 0.058 1.996
H14 -1.020 -1.098 0.643
H15 -0.928 0.068 1.963
H16 0.212 1.771 -1.783
H17 0.839 0.145 -1.244

Displacements:
C1 -0.096 0.156 0.031
C2 0.034 -0.007 -0.063
C3 0.047 -0.019 0.154
C4 0.065 -0.099 0.065
C5 -0.143 0.072 -0.109
O6 -0.076 -0.036 -0.071
C7 -0.016 0.051 -0.058
N8 -0.022 0.077 0.007
O9 -0.038 0.089 0.075
O10 -0.037 -0.075 0.121
H11 0.062 0.025 -0.042
H12 0.012 0.005 -0.018
H13 -0.083 -0.003 0.009
H14 -0.062 -0.020 -0.045
H15 -0.005 0.016 -0.072
H16 0.047 0.070 -0.002
H17 -0.122 -0.032 0.013

Forces:
C1 12.831 -23.507 -9.541
C2 -9.418 19.433 10.293
C3 -0.019 -3.297 -10.305
C4 -2.434 7.183 -2.070
C5 8.409 -17.927 -3.767
O6 -5.963 13.162 4.454
C7 -0.197 -0.631 2.934
N8 5.768 -3.986 3.512
O9 1.389 -2.489 0.354
O10 -8.264 5.933 -4.452
H11 -0.346 1.547 1.153
H12 -2.487 1.519 -0.158
H13 0.971 0.258 0.056
H14 1.582 1.296 2.103
H15 -3.261 1.922 5.958
H16 -0.107 -0.047 0.169
H17 1.547 -0.370 -0.693

Work:
C1 2.597
C2 0.552
C3 0.763
C4 0.502
C5 1.041
O6 0.168
C7 0.100
N8 0.205
O9 0.124
O10 0.339
H11 0.016
H12 0.010
H13 0.040
H14 0.109
H15 0.191
H16 0.004
H17 0.093

Sum of the work: 6.854 eV. Energy above the relaxed shape: 6.437 eV